## Bonds broken and formed, computed (isolated molecules, 298.15 K, bond dissociation enthalpies in kcal/mol, ±0.4 kcal/mol)

glycine (NCC(=O)O) + hydrogen bromide (Br) → O=C(O)CBr + ammonia (N); broken C-N in glycine (NCC(=O)O) 82.4, Br-H in hydrogen bromide (Br) 87.2; formed C-Br in O=C(O)CBr 62.0, N-H in ammonia (N) 107.2; ΔH 169.6 - 169.2 = 0.4 kcal/mol

O=C(O)CBr + hydrogen bromide (Br) → bromine (BrBr) + acetic acid (CC(=O)O); broken Br-C in O=C(O)CBr 62.0, Br-H in hydrogen bromide (Br) 87.2; formed Br-Br in bromine (BrBr) 46.0, C-H in acetic acid (CC(=O)O) 98.6; ΔH 149.2 - 144.6 = 4.6 kcal/mol